## Calculated conformers (isolated molecules, atoms numbered as in the SMILES, hydrogens last, machine-learned potential, ±0.4 kJ/mol)

### CO[C@](O)(c1ccccc1)[C@]1(F)C[C@H]2[C@H](C1)[C@H](C(=O)O)C[C@@H]2C

| conformer | shape | relative energy (kJ/mol) |
| --- | --- | --- |
| 1 | C1-O2-C3-O4 55°; O2-C3-O4-H27 68°; O2-C3-C5-C6 -36°; O2-C3-C11-F12 -65°; C15-C17-C18-O19 -88° | 0.0 |
| 2 | C1-O2-C3-O4 53°; O2-C3-O4-H27 150°; O2-C3-C5-C6 -27°; O2-C3-C11-F12 -172°; C15-C17-C18-O19 -86° | 8.6 |

### CO[C@](O)(c1ccccc1)[C@]1(F)C[C@H]2[C@@H](C1)[C@H](C(=O)O)C[C@H]2C

| conformer | shape | relative energy (kJ/mol) |
| --- | --- | --- |
| 1 | C1-O2-C3-O4 54°; O2-C3-O4-H27 70°; O2-C3-C5-C6 -34°; O2-C3-C11-F12 -71°; C15-C17-C18-O19 -14° | 0.0 |
| 2 | C1-O2-C3-O4 54°; O2-C3-O4-H27 69°; O2-C3-C5-C6 -35°; O2-C3-C11-F12 -69°; C15-C17-C18-O19 -98° | 8.5 |
| 3 | C1-O2-C3-O4 54°; O2-C3-O4-H27 70°; O2-C3-C5-C6 -35°; O2-C3-C11-F12 -70°; C15-C17-C18-O19 -26° | 8.5 |
| 4 | C1-O2-C3-O4 53°; O2-C3-O4-H27 69°; O2-C3-C5-C6 153°; O2-C3-C11-F12 -179°; C15-C17-C18-O19 -110° | 10.5 |

### CO[C@](O)(c1ccccc1)[C@@]1(F)C[C@H]2[C@H](C1)[C@H](C)C[C@H]2C(=O)O

| conformer | shape | relative energy (kJ/mol) |
| --- | --- | --- |
| 1 | C1-O2-C3-O4 54°; O2-C3-O4-H27 68°; O2-C3-C5-C6 -35°; O2-C3-C11-F12 -64°; C19-C20-C21-O22 25° | 0.0 |
| 2 | C1-O2-C3-O4 55°; O2-C3-O4-H27 68°; O2-C3-C5-C6 -36°; O2-C3-C11-F12 -66°; C19-C20-C21-O22 -145° | 6.1 |
| 3 | C1-O2-C3-O4 50°; O2-C3-O4-H27 -100°; O2-C3-C5-C6 -20°; O2-C3-C11-F12 180°; C19-C20-C21-O22 26° | 9.7 |
| 4 | C1-O2-C3-O4 58°; O2-C3-O4-H27 -86°; O2-C3-C5-C6 -36°; O2-C3-C11-F12 65°; C19-C20-C21-O22 25° | 12.7 |